# Bond lengths and angles of NS(=O)(=O)CN([C@H]1CCCSC1)S(=O)(=O)[C@H]1CCOC1, computed (isolated molecules, atoms numbered as in the SMILES, hydrogens last)

bond: length (Å)
- N1-S2: 1.624
- S2=O3: 1.429
- S2=O4: 1.424
- S2-C5: 1.804
- C5-N6: 1.442
- N6-C7: 1.489
- C7-C8: 1.527
- C8-C9: 1.527
- C9-C10: 1.520
- C10-S11: 1.807
- S11-C12: 1.805
- N6-S13: 1.636
- S13=O14: 1.428
- S13=O15: 1.433
- S13-C16: 1.774
- C16-C17: 1.545
- C17-C18: 1.534
- C18-O19: 1.422
- O19-C20: 1.411
- C12-C7: 1.523
- C20-C16: 1.537
- N1-H21: 1.012
- N1-H22: 1.011
- C5-H23: 1.089
- C5-H24: 1.087
- C7-H25: 1.090
- C8-H26: 1.090
- C8-H27: 1.092
- C9-H28: 1.092
- C9-H29: 1.092
- C10-H30: 1.089
- C10-H31: 1.091
- C12-H32: 1.091
- C12-H33: 1.091
- C16-H34: 1.089
- C17-H35: 1.086
- C17-H36: 1.088
- C18-H37: 1.094
- C18-H38: 1.085
- C20-H39: 1.087
- C20-H40: 1.095

angle: value (degrees)
- N1-S2-O3: 106.6
- N1-S2-O4: 108.3
- N1-S2-C5: 106.7
- O3-S2-O4: 121.7
- O3-S2-C5: 107.8
- O4-S2-C5: 105.0
- S2-C5-N6: 114.5
- C5-N6-C7: 123.4
- C5-N6-S13: 117.1
- C7-N6-S13: 118.7
- N6-C7-C8: 111.2
- N6-C7-C12: 111.0
- C8-C7-C12: 112.0
- C7-C8-C9: 112.2